Computed effects of one substituent (isolated molecules, 298.15 K, ±0.5 kcal/mol)

Bond dissociation enthalpy:

substituent      molecule                    product                             bond dissociation enthalpy (kcal/mol)
bromo            ClCNc1cccc(Br)c1            ClCNc1cc[c]c(Br)c1 + [H]            115.1
cyano            N#Cc1cccc(NCCl)c1           N#Cc1[c]ccc(NCCl)c1 + [H]           115.6
nitro            O=[N+]([O-])c1cccc(NCCl)c1  O=[N+]([O-])c1[c]ccc(NCCl)c1 + [H]  116.5
ethynyl          C#Cc1cccc(NCCl)c1           C#Cc1[c]ccc(NCCl)c1 + [H]           115.0
acetyl           CC(=O)c1cccc(NCCl)c1        CC(=O)c1[c]ccc(NCCl)c1 + [H]        112.9
methoxy          COc1cccc(NCCl)c1            COc1[c]ccc(NCCl)c1 + [H]            113.6
isopropyl        CC(C)c1cccc(NCCl)c1         CC(C)c1[c]ccc(NCCl)c1 + [H]         113.2
aminomethyl      NCc1cccc(NCCl)c1            NCc1[c]ccc(NCCl)c1 + [H]            113.5
phenyl           ClCNc1cccc(-c2ccccc2)c1     ClCNc1cc[c]c(-c2ccccc2)c1 + [H]     113.6
fluoro           Fc1cccc(NCCl)c1             Fc1[c]ccc(NCCl)c1 + [H]             116.2
hydroxy          Oc1cccc(NCCl)c1             Oc1[c]ccc(NCCl)c1 + [H]             114.3
formyl           O=Cc1cccc(NCCl)c1           O=Cc1[c]ccc(NCCl)c1 + [H]           114.4
carbamoyl        NC(=O)c1cccc(NCCl)c1        NC(=O)c1[c]ccc(NCCl)c1 + [H]        111.9
vinyl            C=Cc1cccc(NCCl)c1           C=Cc1[c]ccc(NCCl)c1 + [H]           113.4
mercapto         Sc1cccc(NCCl)c1             Sc1[c]ccc(NCCl)c1 + [H]             113.9
methylthio       CSc1cccc(NCCl)c1            CSc1[c]ccc(NCCl)c1 + [H]            113.2
cyclopropyl      ClCNc1cccc(C2CC2)c1         ClCNc1cc[c]c(C2CC2)c1 + [H]         113.4
acetamido        CC(=O)Nc1cccc(NCCl)c1       CC(=O)Nc1[c]ccc(NCCl)c1 + [H]       114.0
tert-butyl       CC(C)(C)c1cccc(NCCl)c1      CC(C)(C)c1[c]ccc(NCCl)c1 + [H]      112.3
hydroxymethyl    OCc1cccc(NCCl)c1            OCc1[c]ccc(NCCl)c1 + [H]            113.8
benzyl           ClCNc1cccc(Cc2ccccc2)c1     ClCNc1cc[c]c(Cc2ccccc2)c1 + [H]     113.6
acetoxy          CC(=O)Oc1cccc(NCCl)c1       CC(=O)Oc1[c]ccc(NCCl)c1 + [H]       115.7
carboxy          O=C(O)c1cccc(NCCl)c1        O=C(O)c1[c]ccc(NCCl)c1 + [H]        114.9
methylsulfonyl   CS(=O)(=O)c1cccc(NCCl)c1    CS(=O)(=O)c1[c]ccc(NCCl)c1 + [H]    115.7
chloro           ClCNc1cccc(Cl)c1            ClCNc1cc[c]c(Cl)c1 + [H]            115.5
methoxycarbonyl  COC(=O)c1cccc(NCCl)c1       COC(=O)c1[c]ccc(NCCl)c1 + [H]       114.7
methyl           Cc1cccc(NCCl)c1             Cc1[c]ccc(NCCl)c1 + [H]             113.6
dimethylamino    CN(C)c1cccc(NCCl)c1         CN(C)c1[c]ccc(NCCl)c1 + [H]         112.3
amino            Nc1cccc(NCCl)c1             Nc1[c]ccc(NCCl)c1 + [H]             114.2
H                ClCNc1ccccc1                ClCNc1cc[c]cc1 + [H]                113.7
ethyl            CCc1cccc(NCCl)c1            CCc1[c]ccc(NCCl)c1 + [H]            113.6
trifluoromethyl  FC(F)(F)c1cccc(NCCl)c1      FC(F)(F)c1[c]ccc(NCCl)c1 + [H]      115.2

substituent      molecule                         product                                  bond dissociation enthalpy (kcal/mol)
vinyl            C=Cc1ccc2cccc(C=C)c2c1           C=Cc1ccc2c[c]cc(C=C)c2c1 + [H]           112.7
acetoxy          C=Cc1ccc2cccc(OC(C)=O)c2c1       C=Cc1ccc2c[c]cc(OC(C)=O)c2c1 + [H]       113.1
acetamido        C=Cc1ccc2cccc(NC(C)=O)c2c1       C=Cc1ccc2c[c]cc(NC(C)=O)c2c1 + [H]       112.8
acetyl           C=Cc1ccc2cccc(C(C)=O)c2c1        C=Cc1ccc2c[c]cc(C(C)=O)c2c1 + [H]        113.1
isopropyl        C=Cc1ccc2cccc(C(C)C)c2c1         C=Cc1ccc2c[c]cc(C(C)C)c2c1 + [H]         112.5
hydroxymethyl    C=Cc1ccc2cccc(CO)c2c1            C=Cc1ccc2c[c]cc(CO)c2c1 + [H]            112.9
aminomethyl      C=Cc1ccc2cccc(CN)c2c1            C=Cc1ccc2c[c]cc(CN)c2c1 + [H]            112.7
H                C=Cc1ccc2ccccc2c1                C=Cc1ccc2c[c]ccc2c1 + [H]                112.8
cyano            C=Cc1ccc2cccc(C#N)c2c1           C=Cc1ccc2c[c]cc(C#N)c2c1 + [H]           113.6
methoxy          C=Cc1ccc2cccc(OC)c2c1            C=Cc1ccc2c[c]cc(OC)c2c1 + [H]            112.5
methylthio       C=Cc1ccc2cccc(SC)c2c1            C=Cc1ccc2c[c]cc(SC)c2c1 + [H]            112.8
cyclopropyl      C=Cc1ccc2cccc(C3CC3)c2c1         C=Cc1ccc2c[c]cc(C3CC3)c2c1 + [H]         112.6
nitro            C=Cc1ccc2cccc([N+](=O)[O-])c2c1  C=Cc1ccc2c[c]cc([N+](=O)[O-])c2c1 + [H]  113.8
carboxy          C=Cc1ccc2cccc(C(=O)O)c2c1        C=Cc1ccc2c[c]cc(C(=O)O)c2c1 + [H]        113.3
ethynyl          C#Cc1cccc2ccc(C=C)cc12           C#Cc1c[c]cc2ccc(C=C)cc12 + [H]           113.1
carbamoyl        C=Cc1ccc2cccc(C(N)=O)c2c1        C=Cc1ccc2c[c]cc(C(N)=O)c2c1 + [H]        113.1
methylsulfonyl   C=Cc1ccc2cccc(S(C)(=O)=O)c2c1    C=Cc1ccc2c[c]cc(S(C)(=O)=O)c2c1 + [H]    113.5
phenyl           C=Cc1ccc2cccc(-c3ccccc3)c2c1     C=Cc1ccc2c[c]cc(-c3ccccc3)c2c1 + [H]     112.8
ethyl            C=Cc1ccc2cccc(CC)c2c1            C=Cc1ccc2c[c]cc(CC)c2c1 + [H]            112.7
methoxycarbonyl  C=Cc1ccc2cccc(C(=O)OC)c2c1       C=Cc1ccc2c[c]cc(C(=O)OC)c2c1 + [H]       113.2
dimethylamino    C=Cc1ccc2cccc(N(C)C)c2c1         C=Cc1ccc2c[c]cc(N(C)C)c2c1 + [H]         112.3
trifluoromethyl  C=Cc1ccc2cccc(C(F)(F)F)c2c1      C=Cc1ccc2c[c]cc(C(F)(F)F)c2c1 + [H]      113.6
fluoro           C=Cc1ccc2cccc(F)c2c1             C=Cc1ccc2c[c]cc(F)c2c1 + [H]             113.1
amino            C=Cc1ccc2cccc(N)c2c1             C=Cc1ccc2c[c]cc(N)c2c1 + [H]             112.6
hydroxy          C=Cc1ccc2cccc(O)c2c1             C=Cc1ccc2c[c]cc(O)c2c1 + [H]             112.8
chloro           C=Cc1ccc2cccc(Cl)c2c1            C=Cc1ccc2c[c]cc(Cl)c2c1 + [H]            113.1
tert-butyl       C=Cc1ccc2cccc(C(C)(C)C)c2c1      C=Cc1ccc2c[c]cc(C(C)(C)C)c2c1 + [H]      112.6
methyl           C=Cc1ccc2cccc(C)c2c1             C=Cc1ccc2c[c]cc(C)c2c1 + [H]             112.7
bromo            C=Cc1ccc2cccc(Br)c2c1            C=Cc1ccc2c[c]cc(Br)c2c1 + [H]            113.0
formyl           C=Cc1ccc2cccc(C=O)c2c1           C=Cc1ccc2c[c]cc(C=O)c2c1 + [H]           113.3
mercapto         C=Cc1ccc2cccc(S)c2c1             C=Cc1ccc2c[c]cc(S)c2c1 + [H]             112.9

Proton affinity:

substituent      molecule                       product                            proton affinity (kcal/mol)
methoxy          COc1ccc(NC(C)=O)nn1            COc1ccc(NC(C)=O)n[nH+]1            223.5
tert-butyl       CC(=O)Nc1ccc(C(C)(C)C)nn1      CC(=O)Nc1ccc(C(C)(C)C)[nH+]n1      230.6
chloro           CC(=O)Nc1ccc(Cl)nn1            CC(=O)Nc1ccc(Cl)[nH+]n1            217.3
benzyl           CC(=O)Nc1ccc(Cc2ccccc2)nn1     CC(=O)Nc1ccc(Cc2ccccc2)[nH+]n1     231.6
ethynyl          C#Cc1ccc(NC(C)=O)nn1           C#Cc1ccc(NC(C)=O)n[nH+]1           223.1
acetoxy          CC(=O)Nc1ccc(OC(C)=O)nn1       CC(=O)Nc1ccc(OC(C)=O)[nH+]n1       225.6
methylsulfonyl   CC(=O)Nc1ccc(S(C)(=O)=O)nn1    CC(=O)Nc1ccc(S(C)(=O)=O)[nH+]n1    215.8
carboxy          CC(=O)Nc1ccc(C(=O)O)nn1        CC(=O)Nc1ccc(C(=O)O)[nH+]n1        216.8
cyano            CC(=O)Nc1ccc(C#N)nn1           CC(=O)Nc1ccc(C#N)[nH+]n1           209.3
trifluoromethyl  CC(=O)Nc1ccc(C(F)(F)F)nn1      CC(=O)Nc1ccc(C(F)(F)F)[nH+]n1      213.1
phenyl           CC(=O)Nc1ccc(-c2ccccc2)nn1     CC(=O)Nc1ccc(-c2ccccc2)[nH+]n1     229.2
fluoro           CC(=O)Nc1ccc(F)nn1             CC(=O)Nc1ccc(F)[nH+]n1             213.1
H                CC(=O)Nc1cccnn1                CC(=O)Nc1ccc[nH+]n1                222.1
methyl           CC(=O)Nc1ccc(C)nn1             CC(=O)Nc1ccc(C)[nH+]n1             226.9
aminomethyl      CC(=O)Nc1ccc(CN)nn1            CC(=O)Nc1ccc(CN)[nH+]n1            233.6
cyclopropyl      CC(=O)Nc1ccc(C2CC2)nn1         CC(=O)Nc1ccc(C2CC2)[nH+]n1         228.7
bromo            CC(=O)Nc1ccc(Br)nn1            CC(=O)Nc1ccc(Br)[nH+]n1            218.3
methylthio       CSc1ccc(NC(C)=O)nn1            CSc1ccc(NC(C)=O)n[nH+]1            225.1
hydroxy          CC(=O)Nc1ccc(O)nn1             CC(=O)Nc1ccc(O)[nH+]n1             219.0
acetyl           CC(=O)Nc1ccc(C(C)=O)nn1        CC(=O)Nc1ccc(C(C)=O)[nH+]n1        221.0
ethyl            CCc1ccc(NC(C)=O)nn1            CCc1ccc(NC(C)=O)n[nH+]1            227.9
amino            CC(=O)Nc1ccc(N)nn1             CC(=O)Nc1ccc(N)[nH+]n1             228.0
dimethylamino    CC(=O)Nc1ccc(N(C)C)nn1         CC(=O)Nc1ccc(N(C)C)[nH+]n1         234.5
vinyl            C=Cc1ccc(NC(C)=O)nn1           C=Cc1ccc(NC(C)=O)n[nH+]1           226.4
formyl           CC(=O)Nc1ccc(C=O)nn1           CC(=O)Nc1ccc(C=O)[nH+]n1           216.7
mercapto         CC(=O)Nc1ccc(S)nn1             CC(=O)Nc1ccc(S)[nH+]n1             220.9
hydroxymethyl    CC(=O)Nc1ccc(CO)nn1            CC(=O)Nc1ccc(CO)[nH+]n1            228.0
isopropyl        CC(=O)Nc1ccc(C(C)C)nn1         CC(=O)Nc1ccc(C(C)C)[nH+]n1         229.3
methoxycarbonyl  COC(=O)c1ccc(NC(C)=O)nn1       COC(=O)c1ccc(NC(C)=O)n[nH+]1       224.9
nitro            CC(=O)Nc1ccc([N+](=O)[O-])nn1  CC(=O)Nc1ccc([N+](=O)[O-])[nH+]n1  209.7
carbamoyl        CC(=O)Nc1ccc(C(N)=O)nn1        CC(=O)Nc1ccc(C(N)=O)[nH+]n1        219.0